Calculated effects of one substituent (isolated molecules, 298.15 K, machine-learned potential, ±2 kJ/mol):

**Bond dissociation enthalpy**

substituent	molecule	product	bond dissociation enthalpy (kJ/mol)
vinyl	C=CN1CCC(c2ccccc2)C1	C=CN1[CH]CC(c2ccccc2)C1 + [H]	372
acetamido	CC(=O)NN1CCC(c2ccccc2)C1	CC(=O)NN1[CH]CC(c2ccccc2)C1 + [H]	388
mercapto	SN1CCC(c2ccccc2)C1	SN1[CH]CC(c2ccccc2)C1 + [H]	384
hydroxymethyl	OCN1CCC(c2ccccc2)C1	OCN1[CH]CC(c2ccccc2)C1 + [H]	379
ethyl	CCN1CCC(c2ccccc2)C1	CCN1[CH]CC(c2ccccc2)C1 + [H]	382
methoxycarbonyl	COC(=O)N1CCC(c2ccccc2)C1	COC(=O)N1[CH]CC(c2ccccc2)C1 + [H]	386
H	c1ccc(C2CCNC2)cc1	[CH]1CC(c2ccccc2)CN1 + [H]	380
tert-butyl	CC(C)(C)N1CCC(c2ccccc2)C1	CC(C)(C)N1[CH]CC(c2ccccc2)C1 + [H]	375
benzyl	c1ccc(CN2CCC(c3ccccc3)C2)cc1	[CH]1CC(c2ccccc2)CN1Cc1ccccc1 + [H]	383
isopropyl	CC(C)N1CCC(c2ccccc2)C1	CC(C)N1[CH]CC(c2ccccc2)C1 + [H]	382
methylsulfonyl	CS(=O)(=O)N1CCC(c2ccccc2)C1	CS(=O)(=O)N1[CH]CC(c2ccccc2)C1 + [H]	386
nitro	O=[N+]([O-])N1CCC(c2ccccc2)C1	O=[N+]([O-])N1[CH]CC(c2ccccc2)C1 + [H]	386

substituent	molecule	product	bond dissociation enthalpy (kJ/mol)
fluoro	CN(CO)C(=O)CF	[CH3] + O=C(CF)[N]CO	381
cyano	CN(CO)C(=O)CC#N	[CH3] + N#CCC(=O)[N]CO	385
methylthio	CSCC(=O)N(C)CO	CSCC(=O)[N]CO + [CH3]	378
trifluoromethyl	CN(CO)C(=O)CC(F)(F)F	[CH3] + O=C(CC(F)(F)F)[N]CO	378
carboxy	CN(CO)C(=O)CC(=O)O	[CH3] + O=C(O)CC(=O)[N]CO	386
hydroxymethyl	CN(CO)C(=O)CCO	[CH3] + O=C(CCO)[N]CO	382
chloro	CN(CO)C(=O)CCl	[CH3] + O=C(CCl)[N]CO	384
mercapto	CN(CO)C(=O)CS	[CH3] + O=C(CS)[N]CO	378
benzyl	CN(CO)C(=O)CCc1ccccc1	[CH3] + O=C(CCc1ccccc1)[N]CO	378
difluoromethyl	CN(CO)C(=O)CC(F)F	[CH3] + O=C(CC(F)F)[N]CO	379
phenyl	CN(CO)C(=O)Cc1ccccc1	[CH3] + O=C(Cc1ccccc1)[N]CO	378
acetamido	CC(=O)NCC(=O)N(C)CO	CC(=O)NCC(=O)[N]CO + [CH3]	386

**Proton affinity**

substituent	molecule	product	proton affinity (kJ/mol)
nitro	O=[N+]([O-])c1ccnc(Cc2ccccc2)n1	O=[N+]([O-])c1cc[nH+]c(Cc2ccccc2)n1	886
cyano	N#Cc1ccnc(Cc2ccccc2)n1	N#Cc1cc[nH+]c(Cc2ccccc2)n1	893
methylthio	CSc1ccnc(Cc2ccccc2)n1	CSc1cc[nH+]c(Cc2ccccc2)n1	966
cyclopropyl	c1ccc(Cc2nccc(C3CC3)n2)cc1	c1ccc(Cc2nc(C3CC3)cc[nH+]2)cc1	967
acetoxy	CC(=O)Oc1ccnc(Cc2ccccc2)n1	CC(=O)Oc1cc[nH+]c(Cc2ccccc2)n1	951
tert-butyl	CC(C)(C)c1ccnc(Cc2ccccc2)n1	CC(C)(C)c1cc[nH+]c(Cc2ccccc2)n1	960
acetamido	CC(=O)Nc1ccnc(Cc2ccccc2)n1	CC(=O)Nc1cc[nH+]c(Cc2ccccc2)n1	970
bromo	Brc1ccnc(Cc2ccccc2)n1	Brc1cc[nH+]c(Cc2ccccc2)n1	926
chloro	Clc1ccnc(Cc2ccccc2)n1	Clc1cc[nH+]c(Cc2ccccc2)n1	925
hydroxy	Oc1ccnc(Cc2ccccc2)n1	Oc1cc[nH+]c(Cc2ccccc2)n1	953
methoxycarbonyl	COC(=O)c1ccnc(Cc2ccccc2)n1	COC(=O)c1cc[nH+]c(Cc2ccccc2)n1	931
aminomethyl	NCc1ccnc(Cc2ccccc2)n1	NCc1cc[nH+]c(Cc2ccccc2)n1	963